## Proton affinities of C#CCC=C=CCC=O (computed, gas phase, 298.15 K, ±0.02 eV)

ion formed	atom	proton affinity (eV)
C#CCC=C=CCC=[OH+]	O	8.756